Computed effects of one substituent (isolated molecules, 298.15 K, ±0.02 eV)

Bond dissociation enthalpy:

| substituent | molecule | product | bond dissociation enthalpy (eV) |
| --- | --- | --- | --- |
| carboxymethyl | COC(=O)CCCC(=O)O | COC(=O)[CH]CCC(=O)O + [H] | 4.077 |
| phenyl | COC(=O)CCc1ccccc1 | COC(=O)[CH]Cc1ccccc1 + [H] | 4.088 |
| 2-oxopropyl | COC(=O)CCCC(C)=O | COC(=O)[CH]CCC(C)=O + [H] | 4.094 |
| benzyl | COC(=O)CCCc1ccccc1 | COC(=O)[CH]CCc1ccccc1 + [H] | 4.098 |
| fluoromethyl | COC(=O)CCCF | COC(=O)[CH]CCF + [H] | 4.121 |

| substituent | molecule | product | bond dissociation enthalpy (eV) |
| --- | --- | --- | --- |
| acetyl | CC(=O)C1CCC(=O)N1 | CC(=O)C1[CH]CC(=O)N1 + [H] | 4.248 |
| dimethylamino | CN(C)C1CCC(=O)N1 | CN(C)C1[CH]CC(=O)N1 + [H] | 4.255 |
| hydroxymethyl | O=C1CCC(CO)N1 | O=C1C[CH]C(CO)N1 + [H] | 4.259 |
| chloro | O=C1CCC(Cl)N1 | O=C1C[CH]C(Cl)N1 + [H] | 4.264 |
| 4-fluorophenyl | O=C1CCC(c2ccc(F)cc2)N1 | O=C1C[CH]C(c2ccc(F)cc2)N1 + [H] | 4.275 |

Oxime formation with NO:

| substituent | molecule | product | reaction enthalpy (eV) |
| --- | --- | --- | --- |
| bromo | O=C(CC1CC1)c1cccc(Br)c1 | ON=C(CC1CC1)c1cccc(Br)c1 + O | -0.451 |
| fluoro | O=C(CC1CC1)c1cccc(F)c1 | ON=C(CC1CC1)c1cccc(F)c1 + O | -0.451 |
| carboxy | O=C(O)c1cccc(C(=O)CC2CC2)c1 | O=C(O)c1cccc(C(CC2CC2)=NO)c1 + O | -0.439 |
| ethynyl | C#Cc1cccc(C(=O)CC2CC2)c1 | C#Cc1cccc(C(CC2CC2)=NO)c1 + O | -0.436 |
| methyl | Cc1cccc(C(=O)CC2CC2)c1 | Cc1cccc(C(CC2CC2)=NO)c1 + O | -0.430 |